Geometry (computed, gas phase, Å, at the energy minimum):

22
C6H13NOSi
C 1.7884 0.7044 0.6163
H -0.0228 1.4242 -0.3410
C 0.0762 1.2033 1.8230
C 0.2522 0.6607 0.3923
H 0.8739 -0.7738 -1.7318
H 1.5725 2.7410 1.3820
H -0.0560 -2.2434 -1.3843
C -0.3607 -0.6388 -0.0084
H -0.0251 0.3803 2.5268
H 2.4200 1.0096 -0.2154
H -2.7455 -1.0565 -2.1633
O -1.6113 -2.4399 0.3397
H -1.4159 0.8794 -2.6633
H 2.1402 -0.2488 1.0107
C 1.5306 1.7179 1.7527
H -0.7201 1.9230 1.9946
C -0.0878 -1.1547 -1.3835
Si -1.4152 -0.5969 -2.5945
H 2.1414 1.6376 2.6480
H -2.1207 -2.7688 1.0827
N -1.0993 -1.2289 0.8545
H -1.1149 -1.1309 -3.9377
SMILES: O/N=C(\C[SiH3])C1CCC1

34
C12H17N3OS
H -1.3927 4.2151 1.7901
H 1.0412 -0.4046 -0.0395
H 1.6716 0.8796 4.4114
C -0.7950 3.3220 1.9062
S 1.7761 -0.3952 2.4814
C 0.7587 1.0305 2.2084
H -2.0130 -1.5506 -0.1386
C -0.6630 2.4366 0.8450
C 0.6055 1.9290 3.2749
C 0.7970 -1.3235 -3.8552
H -1.1487 2.6150 -0.1028
N -1.4940 -2.1444 -0.7773
H -1.1084 -0.1278 -4.2027
H 1.8588 -0.8224 -2.0105
H 1.0374 -2.3973 -1.8620
C -0.3195 -0.6298 -2.1624
C 0.1175 1.2905 0.9850
H 0.0229 -1.8324 1.6469
C -0.1899 -0.1579 -3.6183
N -1.4382 -1.5561 -2.0804
O 1.1867 1.7169 4.4771
H -1.9884 -3.0204 -0.8667
N -0.4898 0.4092 -1.1661
H 1.0383 -2.6018 2.8830
H 1.6764 -1.1081 -4.4556
H -0.2087 -1.4357 3.3761
H -0.2640 3.7530 3.9552
C 1.0013 -1.4156 -2.3258
H 0.3042 0.8110 -3.6566
H -2.2827 -1.0210 -2.2610
H 0.2924 -2.2022 -4.2455
C 0.2609 0.3510 -0.1391
C -0.1665 3.0762 3.1188
C 0.5156 -1.6888 2.6067
SMILES: CSc1c(O)cccc1/C=N/C1(NN)CCC1

34
C12H17N3OS
H 2.7919 2.4110 1.2888
N -0.6796 -0.1153 3.2415
C 2.3944 2.5795 -0.8019
H 1.0711 2.4627 -3.6530
C 0.8469 1.6505 0.8088
N -1.8101 -0.1836 0.6691
H 0.7371 -3.4588 -0.1714
H 0.2546 -0.5407 -3.2869
O 1.8208 2.6913 -3.0822
C -1.4394 0.8892 0.0916
C -0.0802 1.4222 -0.2028
C -1.2173 -2.6104 0.5612
H 0.5298 -3.4341 1.5936
H -1.4523 0.5432 3.2522
S -0.9149 1.5276 -2.8519
H 1.3032 -1.0508 1.4590
H -0.4474 -0.3427 4.1976
N -1.0650 -1.3332 2.5986
C 0.2897 -2.9269 0.6640
C -0.9216 -1.2198 1.1567
H -2.2465 1.5319 -0.2584
H 3.3469 3.0231 -1.0527
H -1.1190 -0.7741 -2.1685
H 0.6053 1.3592 1.8210
H -1.5453 -2.5151 -0.4726
H -2.0460 -1.5263 2.7788
C 0.2275 1.7832 -1.5244
C -0.7724 -0.2642 -3.0641
C 0.5625 -1.4103 0.7508
C 1.4721 2.3525 -1.8208
H -1.4135 -0.5305 -3.9014
H -1.9233 -3.2299 1.1123
H 0.7654 -0.9913 -0.2328
C 2.0743 2.2314 0.5004
SMILES: CSc1c(O)cccc1/C=N\C1(NN)CCC1

48
C12H26N5O2PSSi
H -2.1185 1.0160 -0.1063
Si -1.7662 2.9180 -1.6480
H 1.9486 -3.0266 -0.4650
C 1.1076 -3.6214 3.3859
C 0.0090 1.8625 1.4436
H 3.2127 -0.4636 -1.0064
C 2.9180 -1.2562 -0.3175
O -1.8123 -1.2066 0.8929
O -0.1803 -0.9550 2.7494
H -0.8966 1.4778 1.9107
C 2.6679 -4.7017 2.2599
H -3.8681 3.9902 -2.3798
N 2.2852 -4.3235 3.5021
C 2.1094 -0.6815 0.8445
N 1.8274 -4.2704 1.3451
N 0.7104 -1.5491 -0.9180
C -1.4069 1.2035 -0.9151
H -1.1601 2.3871 -4.0050
H 0.8524 1.6457 2.0962
N 2.0045 -2.1661 -1.0029
H -0.2157 4.3997 -0.3734
H 0.5982 -1.0043 -1.7625
H -1.6623 -0.8453 -1.6164
H 2.4420 0.3119 1.1437
P 0.2980 1.1332 -0.2190
H -0.3919 -3.3795 0.4468
H 2.7652 -4.5309 4.3580
H 3.8074 -1.7941 0.0059
C -1.2938 4.3407 -0.5284
H 0.5855 -3.1942 4.2198
H -0.9788 4.1058 -3.6639
H -0.8834 0.2206 -2.8014
H -2.6099 0.3332 -2.5102
N -0.2323 -3.0149 1.3778
H -3.9451 2.2553 -2.6670
H -0.0718 2.9410 1.3366
C -0.8296 3.1053 -3.2544
H 3.5532 -5.2832 2.0740
H 0.2412 2.9636 -3.0997
C -1.6486 0.1631 -2.0236
C 0.6773 -0.6511 0.2588
H -1.6084 5.2750 -0.9981
H -4.1700 2.8886 -1.0371
H 2.1603 -1.3295 1.7179
C 0.8548 -3.5999 2.0433
C -3.6071 3.0159 -1.9630
H -1.7793 4.2807 0.4462
S -0.4994 -1.3859 1.4230
SMILES: C[C@@H]([P@@](C)[C@]1(S(=O)(=O)Nc2c[nH]cn2)CCNN1)[Si](C)(C)C

48
C12H26N5O2PSSi
H -2.8105 3.3921 -0.2072
C 1.9277 -1.5333 3.3730
P -0.1160 0.1186 -2.0375
N 2.4778 -0.3937 -1.2696
H -2.7577 0.4692 -3.1902
H 0.3285 1.5522 0.2421
Si -2.6036 0.9327 -0.2084
C 2.4833 1.6190 -0.1485
H -2.3491 -1.2404 -3.3059
H 2.4850 -0.4995 5.1447
H 2.2685 2.3037 -0.9699
H -1.7471 -1.2984 -0.8825
C 1.1208 -0.2726 -0.6801
H -4.8878 0.9557 -1.2392
N 3.7070 -0.7336 2.2330
H -2.3875 -0.2757 1.9302
C 2.5822 -1.5177 2.1738
H -1.0809 0.8815 1.8009
C -2.1353 0.7281 1.5882
H -2.7134 1.4450 2.1763
C -1.7949 -0.3282 -1.3858
N 2.2263 -2.1828 0.9912
H -4.9327 1.3045 0.4870
H 2.9765 2.1676 0.6518
H 1.0209 -2.0126 3.6873
S 0.8264 -1.8329 0.1892
H -0.2480 -0.9754 -4.1837
H -4.7318 -0.3547 -0.0664
H -3.7170 -0.7339 -2.3339
H 1.2617 -1.3836 -3.3817
O -0.1779 -1.6273 1.1870
C -2.2395 2.6724 -0.7973
O 0.6855 -2.8653 -0.7844
N 2.6796 -0.7164 4.1851
H -0.2165 -2.2024 -2.8858
H 1.2977 0.5653 1.3343
C 1.2062 0.9133 0.3064
C 3.7377 -0.2748 3.4647
H 3.7500 0.0782 0.1718
H -2.5271 2.7972 -1.8428
C -4.4600 0.6816 -0.2750
H 2.4463 -0.1355 -2.2479
H 2.9895 -2.3215 0.3410
H -1.1845 2.9354 -0.7203
C 0.1911 -1.2546 -3.2276
N 3.3518 0.5512 -0.6349
H 4.4951 0.3685 3.8759
C -2.7044 -0.4665 -2.6284
SMILES: C[C@@H]([P@](C)[C@]1(S(=O)(=O)Nc2c[nH]cn2)CCNN1)[Si](C)(C)C